Bond dissociation enthalpies (calculated, gas phase, 298.15 K, ±0.6 kcal/mol)

COCCC(O)C#N

bond	radicals formed	bond dissociation enthalpy (kcal/mol)
C-O	[CH3] + N#CC(O)CC[O]	85.9
C-O	C[O] + [CH2]CC(O)C#N	88.6
C-C	[CH2]OC + [CH2]C(O)C#N	91.7
C-C	[CH2]COC + N#C[CH]O	82.3
C-O	COCC[CH]C#N + [OH]	87.5
C-C	COCC[CH]O + [C]#N	113.5
C-H	[CH2]OCCC(O)C#N + [H]	97.8
C-H	CO[CH]CC(O)C#N + [H]	95.9
C-H	COC[CH]C(O)C#N + [H]	101.9
C-H	COCC[C](O)C#N + [H]	85.8
O-H	COCCC([O])C#N + [H]	109.2

COCCC(O)C=O

bond	radicals formed	bond dissociation enthalpy (kcal/mol)
C-O	[CH3] + [O]CCC(O)C=O	84.7
C-O	C[O] + [CH2]CC(O)C=O	87.7
C-C	[CH2]OC + [CH2]C(O)C=O	89.3
C-C	[CH2]COC + O=C[CH]O	73.4
C-O	COCC[CH]C=O + [OH]	88.9
C-C	COCC[CH]O + [CH]=O	79.9
C-H	[CH2]OCCC(O)C=O + [H]	97.6
C-H	CO[CH]CC(O)C=O + [H]	95.6
C-H	COC[CH]C(O)C=O + [H]	101.4
C-H	COCC[C](O)C=O + [H]	80.1
O-H	COCCC([O])C=O + [H]	108.8
C-H	COCCC(O)[C]=O + [H]	92.5

COCCC(O)c1ccc(C(F)(F)F)cc1

bond	radicals formed	bond dissociation enthalpy (kcal/mol)
C-O	[CH3] + [O]CCC(O)c1ccc(C(F)(F)F)cc1	85.4
C-O	C[O] + [CH2]CC(O)c1ccc(C(F)(F)F)cc1	87.9
C-C	[CH2]OC + [CH2]C(O)c1ccc(C(F)(F)F)cc1	90.3
C-C	[CH2]COC + O[CH]c1ccc(C(F)(F)F)cc1	77.4
C-O	COCC[CH]c1ccc(C(F)(F)F)cc1 + [OH]	86.0
C-C	COCC[CH]O + FC(F)(F)c1cc[c]cc1	98.9
C-C	COCCC(O)c1cc[c]cc1 + F[C](F)F	111.3
C-F	COCCC(O)c1ccc([C](F)F)cc1 + [F]	119.8
C-H	[CH2]OCCC(O)c1ccc(C(F)(F)F)cc1 + [H]	97.4
C-H	CO[CH]CC(O)c1ccc(C(F)(F)F)cc1 + [H]	95.9
C-H	COC[CH]C(O)c1ccc(C(F)(F)F)cc1 + [H]	101.5
C-H	COCC[C](O)c1ccc(C(F)(F)F)cc1 + [H]	81.2
O-H	COCCC([O])c1ccc(C(F)(F)F)cc1 + [H]	107.3
C-H	COCCC(O)c1[c]cc(C(F)(F)F)cc1 + [H]	112.7
C-H	COCCC(O)c1c[c]c(C(F)(F)F)cc1 + [H]	114.0

COCCC(O)c1ccccc1

bond	radicals formed	bond dissociation enthalpy (kcal/mol)
C-O	[CH3] + [O]CCC(O)c1ccccc1	84.6
C-O	C[O] + [CH2]CC(O)c1ccccc1	87.6
C-C	[CH2]OC + [CH2]C(O)c1ccccc1	90.0
C-C	[CH2]COC + O[CH]c1ccccc1	77.8
C-O	COCC[CH]c1ccccc1 + [OH]	86.0
C-C	COCC[CH]O + [c]1ccccc1	97.9
C-H	[CH2]OCCC(O)c1ccccc1 + [H]	97.1
C-H	CO[CH]CC(O)c1ccccc1 + [H]	95.6
C-H	COC[CH]C(O)c1ccccc1 + [H]	101.3
C-H	COCC[C](O)c1ccccc1 + [H]	82.1
O-H	COCCC([O])c1ccccc1 + [H]	106.9
C-H	COCCC(O)c1[c]cccc1 + [H]	111.9
C-H	COCCC(O)c1c[c]ccc1 + [H]	112.3
C-H	COCCC(O)c1cc[c]cc1 + [H]	112.9

COc1ccc(C(O)CB(O)O)cc1

bond	radicals formed	bond dissociation enthalpy (kcal/mol)
C-O	[CH3] + [O]c1ccc(C(O)CB(O)O)cc1	64.9
C-O	C[O] + OB(O)CC(O)c1cc[c]cc1	102.1
C-C	COc1cc[c]cc1 + O[CH]CB(O)O	100.9
C-O	COc1ccc([CH]CB(O)O)cc1 + [OH]	84.8
C-C	COc1ccc([CH]O)cc1 + [CH2]B(O)O	74.7
C-B	[CH2]C(O)c1ccc(OC)cc1 + O[B]O	108.1
B-O	COc1ccc(C(O)C[B]O)cc1 + [OH]	152.3
C-H	[CH2]Oc1ccc(C(O)CB(O)O)cc1 + [H]	97.6
C-H	COc1[c]cc(C(O)CB(O)O)cc1 + [H]	112.5
C-H	COc1c[c]c(C(O)CB(O)O)cc1 + [H]	112.6
C-H	COc1ccc([C](O)CB(O)O)cc1 + [H]	85.0
O-H	COc1ccc(C([O])CB(O)O)cc1 + [H]	107.3
C-H	COc1ccc(C(O)[CH]B(O)O)cc1 + [H]	95.8
O-H	COc1ccc(C(O)CB([O])O)cc1 + [H]	118.4

COc1ccc(C(O)CC2CCC2)cc1

bond	radicals formed	bond dissociation enthalpy (kcal/mol)
C-O	[CH3] + [O]c1ccc(C(O)CC2CCC2)cc1	64.4
C-O	C[O] + OC(CC1CCC1)c1cc[c]cc1	101.9
C-C	COc1cc[c]cc1 + O[CH]CC1CCC1	101.1
C-O	COc1ccc([CH]CC2CCC2)cc1 + [OH]	84.9
C-C	COc1ccc([CH]O)cc1 + [CH2]C1CCC1	75.5
C-C	[CH2]C(O)c1ccc(OC)cc1 + [CH]1CCC1	92.3
C-H	[CH2]Oc1ccc(C(O)CC2CCC2)cc1 + [H]	97.5
C-H	COc1[c]cc(C(O)CC2CCC2)cc1 + [H]	112.3
C-H	COc1c[c]c(C(O)CC2CCC2)cc1 + [H]	113.1
C-H	COc1ccc([C](O)CC2CCC2)cc1 + [H]	84.7
O-H	COc1ccc(C([O])CC2CCC2)cc1 + [H]	105.9
C-H	COc1ccc(C(O)[CH]C2CCC2)cc1 + [H]	99.3
C-H	COc1ccc(C(O)C[C]2CCC2)cc1 + [H]	98.6
C-H	COc1ccc(C(O)CC2[CH]CC2)cc1 + [H]	100.6
C-H	COc1ccc(C(O)CC2C[CH]C2)cc1 + [H]	100.0